Calculated bond lengths and angles (gas phase, atoms numbered as in the SMILES, hydrogens last)

NC[C@]1(F)C[C@H]1NCCNCNc1ccccc1

bond	length (Å)
N1-C2	1.456
C2-C3	1.497
C3-F4	1.387
C3-C5	1.495
C5-C6	1.509
C6-N7	1.429
N7-C8	1.460
C8-C9	1.521
C9-N10	1.458
N10-C11	1.447
C11-N12	1.445
N12-C13	1.391
C13:C14	1.402
C14:C15	1.384
C15:C16	1.394
C16:C17	1.387
C17:C18	1.393
C6-C3	1.503
C18:C13	1.398

angle	value (degrees)
N1-C2-C3	115.6
C2-C3-F4	111.4
C2-C3-C5	123.1
C2-C3-C6	124.0
F4-C3-C5	114.0
F4-C3-C6	115.1
C5-C3-C6	60.4
C3-C5-C6	60.0
C5-C6-N7	119.7
C5-C6-C3	59.5
N7-C6-C3	123.7
C6-N7-C8	114.2
N7-C8-C9	116.9
C8-C9-N10	111.3

O=C(Nc1cn(C(=O)c2c[nH]nn2)nn1)c1nnon1

bond	length (Å)
O1=C2	1.210
C2-N3	1.357
N3-C4	1.386
C4:C5	1.363
C5:N6	1.374
N6-C7	1.421
C7=O8	1.201
C7-C9	1.472
C9:C10	1.376
C10:N11	1.340
N11:N12	1.347
N12:N13	1.295
N6:N14	1.359
N14:N15	1.288
C2-C16	1.492
C16:N17	1.380
N17:N18	1.253
N18:O19	1.394
O19:N20	1.349
N15:C4	1.366
N20:C16	1.299
N13:C9	1.365

angle	value (degrees)
O1-C2-N3	125.1
O1-C2-C16	122.6
N3-C2-C16	112.3
C2-N3-C4	123.2
N3-C4-C5	131.7
N3-C4-N15	118.4
C5-C4-N15	109.9
C4-C5-N6	102.7
C5-N6-C7	131.2
C5-N6-N14	111.0
C7-N6-N14	117.8
N6-C7-O8	120.7
N6-C7-C9	118.3
O8-C7-C9	121.0

O=P(O)(O)O/C=C/OC(F)(F)F

bond	length (Å)
O1=P2	1.454
P2-O3	1.573
P2-O4	1.571
P2-O5	1.586
O5-C6	1.380
C6=C7	1.324
C7-O8	1.386
O8-C9	1.349
C9-F10	1.335
C9-F11	1.331
C9-F12	1.316

angle	value (degrees)
O1-P2-O3	116.2
O1-P2-O4	116.9
O1-P2-O5	115.4
O3-P2-O4	102.6
O3-P2-O5	102.1
O4-P2-O5	101.3
P2-O5-C6	118.6
O5-C6-C7	118.7
C6-C7-O8	118.2
C7-O8-C9	115.0
O8-C9-F10	112.0
O8-C9-F11	112.3
O8-C9-F12	107.9
F10-C9-F11	107.0

CC(=O)[C@H]1CC[C@@H]1B(O)O

bond	length (Å)
C1-C2	1.501
C2=O3	1.219
C2-C4	1.500
C4-C5	1.545
C5-C6	1.547
C6-C7	1.547
C7-B8	1.571
B8-O9	1.363
B8-O10	1.361
C7-C4	1.552

angle	value (degrees)
C1-C2-O3	121.8
C1-C2-C4	118.0
O3-C2-C4	120.2
C2-C4-C5	122.8
C2-C4-C7	117.6
C5-C4-C7	88.6
C4-C5-C6	87.4
C5-C6-C7	88.7
C6-C7-B8	125.2
C6-C7-C4	87.1
B8-C7-C4	117.4
C7-B8-O9	120.4
C7-B8-O10	120.1
O9-B8-O10	119.5

CC(C)[C@H]1CCN(Br)C(=O)C1

bond	length (Å)
C1-C2	1.526
C2-C3	1.526
C2-C4	1.535
C4-C5	1.522
C5-C6	1.516
C6-N7	1.460
N7-Br8	1.854
N7-C9	1.377
C9=O10	1.211
C9-C11	1.519
C11-C4	1.526

angle	value (degrees)
C1-C2-C3	109.2
C1-C2-C4	111.7
C3-C2-C4	111.7
C2-C4-C5	112.9
C2-C4-C11	111.6
C5-C4-C11	107.9
C4-C5-C6	111.0
C5-C6-N7	110.6
C6-N7-Br8	114.0
C6-N7-C9	124.2
Br8-N7-C9	115.4
N7-C9-O10	122.9
N7-C9-C11	115.4
O10-C9-C11	121.5

CC(=O)[C@](O)(C#N)CP(C)C

bond	length (Å)
C1-C2	1.496
C2=O3	1.208
C2-C4	1.552
C4-O5	1.396
C4-C6	1.485
C6#N7	1.157
C4-C8	1.530
C8-P9	1.854
P9-C10	1.832
P9-C11	1.836

angle	value (degrees)
C1-C2-O3	124.0
C1-C2-C4	118.6
O3-C2-C4	117.4
C2-C4-O5	108.8
C2-C4-C6	106.1
C2-C4-C8	112.4
O5-C4-C6	110.4
O5-C4-C8	110.0
C6-C4-C8	109.0
C4-C6-N7	177.7
C4-C8-P9	112.7
C8-P9-C10	100.8
C8-P9-C11	97.3
C10-P9-C11	99.3